## Bond strengths, calculated (isolated molecules, 298.15 K, ±0.5 kcal/mol)

### CCC(=O)NCCO

bond: radicals formed | bond dissociation enthalpy (kcal/mol)
C-C: [CH3] + [CH2]C(=O)NCCO | 86.6
C-C: [CH2]C + O=[C]NCCO | 88.3
C-N: CC[C]=O + [NH]CCO | 96.5
C-N: CCC([NH])=O + [CH2]CO | 97.8
C-C: [CH2]NC(=O)CC + [CH2]O | 82.6
C-O: [CH2]CNC(=O)CC + [OH] | 97.0
C-H: [CH2]CC(=O)NCCO + [H] | 101.9
C-H: C[CH]C(=O)NCCO + [H] | 93.4
N-H: CCC(=O)[N]CCO + [H] | 107.0
C-H: CCC(=O)N[CH]CO + [H] | 93.7
C-H: CCC(=O)NC[CH]O + [H] | 92.5
O-H: CCC(=O)NCC[O] + [H] | 106.0

### CCC(=O)NCN(C)C

C-C: [CH3] + [CH2]C(=O)NCN(C)C | 86.3
C-C: [CH2]C + CN(C)CN[C]=O | 86.5
C-N: CC[C]=O + CN(C)C[NH] | 96.4
C-N: CCC([NH])=O + [CH2]N(C)C | 89.6
C-N: [CH2]NC(=O)CC + C[N]C | 75.7
C-N: CCC(=O)NC[N]C + [CH3] | 79.5
C-H: [CH2]CC(=O)NCN(C)C + [H] | 101.7
C-H: C[CH]C(=O)NCN(C)C + [H] | 93.8
N-H: CCC(=O)[N]CN(C)C + [H] | 106.8
C-H: CCC(=O)N[CH]N(C)C + [H] | 93.2
C-H: [CH2]N(C)CNC(=O)CC + [H] | 93.3

### CCC(=O)NCO

C-C: [CH3] + [CH2]C(=O)NCO | 86.3
C-C: [CH2]C + O=[C]NCO | 88.7
C-N: CC[C]=O + [NH]CO | 97.3
C-N: CCC([NH])=O + [CH2]O | 97.6
C-O: [CH2]NC(=O)CC + [OH] | 93.1
C-H: [CH2]CC(=O)NCO + [H] | 101.8
C-H: C[CH]C(=O)NCO + [H] | 93.2
N-H: CCC(=O)[N]CO + [H] | 108.1
C-H: CCC(=O)N[CH]O + [H] | 93.1
O-H: CCC(=O)NC[O] + [H] | 107.6